## Electron affinities of radicals, computed (isolated molecules, 298.15 K, ±0.02 eV)

radical	anion	electron affinity (eV)
CN(C)CCCCC[NH]	CN(C)CCCCC[NH-]	0.898
COC(=O)[CH]CCCC1CC1	COC(=O)[CH-]CCCC1CC1	1.595
COC(=O)[CH]CCCC(C)(C)C	COC(=O)[CH-]CCCC(C)(C)C	1.602
CN(C)CCC[CH]C=O	CN(C)CCC[CH-]C=O	1.810
COC(=O)[CH]CCCC(C)=O	COC(=O)[CH-]CCCC(C)=O	1.872
COC(=O)[CH]CCCC(F)(F)F	COC(=O)[CH-]CCCC(F)(F)F	1.881
COC(=O)CCC[CH]C(C)=O	COC(=O)CCC[CH-]C(C)=O	1.936
CN(C)CCC[CH]S(C)(=O)=O	CN(C)CCC[CH-]S(C)(=O)=O	1.963
[CH2]C(=O)CCCCC(=O)OC	[CH2-]C(=O)CCCCC(=O)OC	2.006
CN(C)CCCC[S]	CN(C)CCCC[S-]	2.058
[CH2]S(=O)(=O)CCCCN(C)C	[CH2-]S(=O)(=O)CCCCN(C)C	2.234